Computed conformers of C/C(=N/O)c1ccccc1[Si](C)(C)CS(N)(=O)=O (gas phase, atoms numbered as in the SMILES, hydrogens last, ±0.004 eV):

conformer  shape                                                                                                                                                                     relative energy (eV)
1          C2-N3-O4-H22 -162°; C1-C2-C5-C6 56°; C9-C10-Si11-C12 -34°; C10-Si11-C14-S15 144°; Si11-C14-S15-N16 171°; hydrogen bond O4-H···O18 2.03 Å                                  0.000
2          C2-N3-O4-H22 176°; C1-C2-C5-C6 86°; C9-C10-Si11-C12 -18°; C10-Si11-C14-S15 -54°; Si11-C14-S15-N16 67°; hydrogen bond N16-H···O4 2.21 Å                                    0.001
3          C2-N3-O4-H22 -155°; C1-C2-C5-C6 73°; C9-C10-Si11-C12 -52°; C10-Si11-C14-S15 62°; Si11-C14-S15-N16 -65°; hydrogen bond O4-H···O17 2.27 Å; hydrogen bond N16-H···O4 2.03 Å  0.004
4          C2-N3-O4-H22 -161°; C1-C2-C5-C6 57°; C9-C10-Si11-C12 -34°; C10-Si11-C14-S15 153°; Si11-C14-S15-N16 -71°                                                                   0.071